**Geometry (computed, gas phase, Å, at the energy minimum)**

**O=C[C@@H]1CCN[C@@]1(C=O)Cc1cccnn1, C11H13N3O2**

Rotational constants (GHz): 0.934, 0.416, 0.362

29
C11H13N3O2
O -1.962 -0.654 2.056
C -2.297 -0.621 0.892
C -1.353 -0.162 -0.190
C -1.924 0.022 -1.590
C -0.662 0.091 -2.454
N 0.336 -0.753 -1.770
C -0.177 -1.122 -0.452
C -0.668 -2.556 -0.588
O -1.799 -2.917 -0.371
C 0.919 -1.126 0.624
C 1.463 0.243 0.899
C 1.080 0.969 2.032
C 1.621 2.223 2.188
C 2.491 2.670 1.194
N 2.813 1.954 0.122
N 2.299 0.732 -0.019
H -3.317 -0.900 0.591
H -0.924 0.783 0.156
H -2.537 0.916 -1.687
H -2.533 -0.842 -1.857
H -0.305 1.122 -2.520
H -0.843 -0.267 -3.466
H 1.224 -0.276 -1.678
H 0.106 -3.258 -0.943
H 0.504 -1.544 1.540
H 1.731 -1.769 0.281
H 0.373 0.545 2.731
H 1.385 2.849 3.036
H 2.953 3.646 1.244

**O=S(=O)(Nc1coc(Br)n1)c1cnccn1, C7H5BrN4O3S**

Rotational constants (GHz): 0.649, 0.203, 0.176

21
C7H5BrN4O3S
O -2.040 -0.244 -2.480
S -0.871 0.213 -1.819
O 0.234 0.779 -2.516
N -1.372 1.316 -0.717
C -0.442 1.906 0.145
C 0.821 2.335 -0.077
O 1.283 2.840 1.120
C 0.255 2.682 1.962
Br 0.492 3.263 3.697
N -0.799 2.132 1.465
C -0.216 -1.115 -0.834
C 1.067 -1.599 -1.048
N 1.551 -2.602 -0.310
C 0.738 -3.087 0.626
C -0.546 -2.584 0.836
N -1.032 -1.587 0.102
H -2.236 1.050 -0.261
H 1.479 2.362 -0.921
H 1.703 -1.175 -1.812
H 1.117 -3.896 1.234
H -1.186 -2.987 1.609

**COc1nnn([C@@H](C(C)=O)[C@@H](C)c2nc[nH]n2)c1C=O, C11H14N6O3**

Rotational constants (GHz): 0.773, 0.207, 0.193

34
C11H14N6O3
C 3.280 0.520 4.352
O 2.760 -0.397 3.383
C 2.062 0.167 2.401
N 1.812 1.483 2.306
N 1.101 1.678 1.210
N 0.901 0.511 0.625
C 0.133 0.451 -0.604
C 1.023 -0.181 -1.696
C 0.371 -0.883 -2.851
O 2.221 -0.046 -1.615
C -1.249 -0.185 -0.382
C -1.892 0.303 0.920
C -2.155 0.140 -1.526
N -3.093 -0.734 -1.990
C -3.684 -0.052 -2.948
N -3.129 1.165 -3.055
N -2.141 1.309 -2.144
C 1.485 -0.501 1.329
C 1.496 -1.903 0.984
O 0.939 -2.379 0.011
H 3.835 -0.088 5.056
H 3.932 1.246 3.872
H 2.468 1.043 4.852
H -0.011 1.496 -0.886
H 1.151 -1.312 -3.473
H -0.299 -1.664 -2.499
H -0.218 -0.172 -3.432
H -1.146 -1.268 -0.345
H -1.314 -0.011 1.787
H -2.893 -0.115 1.006
H -1.964 1.390 0.927
H -4.490 -0.391 -3.574
H -3.350 1.915 -3.684
H 2.060 -2.534 1.686

**COc1nnn([C@@H](C(C)=O)[C@H](C)c2nc[nH]n2)c1C=O, C11H14N6O3**

Rotational constants (GHz): 0.435, 0.358, 0.249

34
C11H14N6O3
C -0.898 -0.025 -4.482
O 0.006 0.460 -3.485
C -0.110 -0.124 -2.294
N -1.005 -1.084 -2.004
N -0.836 -1.424 -0.741
N 0.161 -0.706 -0.239
C 0.471 -0.841 1.180
C 1.899 -1.369 1.386
C 2.440 -2.287 0.323
O 2.513 -1.104 2.389
C 0.157 0.434 1.987
C -0.056 0.098 3.462
C -1.063 1.095 1.433
N -2.320 0.591 1.604
C -3.072 1.446 0.945
N -2.309 2.409 0.406
N -1.007 2.201 0.709
C 0.667 0.147 -1.178
C 1.789 1.046 -1.013
O 2.502 1.063 -0.029
H -1.928 0.146 -4.176
H -0.666 0.537 -5.378
H -0.748 -1.090 -4.645
H -0.207 -1.638 1.502
H 3.301 -2.816 0.720
H 1.678 -2.989 -0.014
H 2.749 -1.696 -0.539
H 0.995 1.119 1.872
H -0.263 1.011 4.019
H 0.828 -0.374 3.878
H -0.915 -0.563 3.574
H -4.141 1.406 0.835
H -2.579 3.209 -0.138
H 1.968 1.711 -1.869